**Deprotonation enthalpies of CC(C)(C)CC(=O)OCC#N (computed, isolated molecules, 298.15 K, ±0.5 kcal/mol)**

{"ion_formed": "CC(C)(C)[CH-]C(=O)OCC#N", "atom": "C", "deprotonation_enthalpy_kcal_per_mol": 357.0}
{"ion_formed": "CC(C)(C)CC(=O)O[CH-]C#N", "atom": "C", "deprotonation_enthalpy_kcal_per_mol": 364.4}